# Enthalpies of isomers, calculated (gas phase, 298.15 K)

## C15H17N3O3S (±1.3 kJ/mol)

isomer	relative enthalpy (kJ/mol)
CCOc1c(C)cc(/C=N/c2cnccn2)cc1S(C)(=O)=O	0.0
CCOc1c(C)cc(/C=N\c2cnccn2)cc1S(C)(=O)=O	27.7

## C8H13FO (±1.9 kJ/mol)

isomer	relative enthalpy (kJ/mol)
CC[C@@H]1C[C@@H](F)CCC1=O	0.0
F[C@@H]1CCC[C@@H](C2CC2)O1	98.5
CC(C)(C)[C@@H](C=O)/C=C\F	110.1
O=C[C@@H](CCF)CC1CC1	148.6
C=C[C@@H](CO)C[C@@H](F)C=C	168.2
C=C[C@@H](CF)OC/C=C/C	202.5

## C13H16ClN3O3S2 (±1.3 kJ/mol)

isomer	relative enthalpy (kJ/mol)
CS/C(=C/C(=O)O)[C@@H]1[C@H](Cl)[C@H](CC(=O)n2cncn2)[C@H]1SC	0.0
CS/C(=C/C(=O)O)[C@@H]1[C@H](Cl)[C@@H](CC(=O)n2cncn2)[C@H]1SC	9.0
CS/C(=C\C(=O)O)[C@@H]1[C@@H](Cl)[C@H](CC(=O)n2cncn2)[C@H]1SC	16.0
CS/C(=C\C(=O)O)[C@@H]1[C@@H](Cl)[C@@H](CC(=O)n2cncn2)[C@@H]1SC	21.6

## C8H12O2 (±0.8 kJ/mol)

isomer	relative enthalpy (kJ/mol)
C=C[C@@H](O/C=C\O)C1CC1	0.0
C=C[C@@H](O/C=C/O)C1CC1	20.5

## C7H7NO3 (±2 kJ/mol)

isomer	relative enthalpy (kJ/mol)
CC(=O)[C@@H]1C(=O)OC[C@H]1C#N	0.0
N#CC[C@@H]1C(=O)OC[C@H]1C=O	23.8
C#C[C@@H]1COC(=O)[C@H]1C(N)=O	74.8
O=C(O)[C@@H]1N[C@H]1c1ccco1	96.8
c1cc([C@@H]2OCOO2)ccn1	311.8
O=C[C@H]1C=C[C@@H]([N+](=O)[O-])C=C1	360.9
O=[N+]([O-])[C@@H]1C[C@H]1c1ccco1	380.5
c1cc([C@@H]2COOO2)ccn1	513.0

## C8H12O (±0.8 kJ/mol)

isomer	relative enthalpy (kJ/mol)
C=CC/C=C/OCC=C	0.0
C=CC/C=C\OCC=C	1.4

## C3H6BrClS (±1.2 kJ/mol)

isomer	relative enthalpy (kJ/mol)
SC[C@@H](Br)CCl	0.0
S[C@@H](Br)CCCl	8.4
SCC[C@@H](Cl)Br	14.8
CS[C@@H](Cl)CBr	19.6
ClCCSCBr	21.5

## C11H20O (±0.9 kJ/mol)

isomer	relative enthalpy (kJ/mol)
CC(C)CC(=O)/C=C/C(C)(C)C	0.0
CC(C)CC(=O)/C=C\C(C)(C)C	22.2